Spring of single atoms of Mg and O, Mg12O13, computed:

Start (Å):
O 2.91 0.03 0.02
Mg 2.27 1.62 0.36
O 0.71 2.64 0.67
Mg -1.05 2.54 1.10
O -2.35 1.53 1.39
Mg -2.58 -0.25 1.91
O -2.07 -1.84 2.32
Mg -0.39 -2.81 2.61
O 1.22 -2.43 3.06
Mg 2.46 -1.33 3.41
O 2.74 0.50 3.71
Mg 1.85 2.10 4.13
O 0.29 2.81 4.53
Mg -1.43 2.45 4.97
O -2.59 0.93 5.12
Mg -2.64 -0.74 5.64
O -1.77 -2.06 6.11
Mg -0.14 -2.73 6.41
O 1.58 -2.29 6.71
Mg 2.59 -0.83 7.23
O 2.59 0.96 7.54
Mg 1.52 2.30 7.88
O -0.27 2.78 8.34
Mg -1.72 2.12 8.65
O -2.82 0.66 8.92

Relaxed: Mg12O13
Energy released: 1789 kJ/mol, ±2%